Enthalpies of isomers (calculated, isolated molecules, 298.15 K):

**C8H8N6O5S (±4 kJ/mol)**

| isomer | ΔH relative to the lowest isomer listed (kJ/mol) |
| --- | --- |
| COC(=O)n1nc2cc(C(N)=O)nc(S(N)(=O)=O)c2n1 | 0 |
| COC(=O)N(c1nnon1)S(=O)(=O)c1cnnc(C)c1 | 343 |
| COC(=O)Nc1nccc(O)c1S(=O)(=O)c1nnn[nH]1 | 76 |

**C11H16O (±0.9 kJ/mol)**

| isomer | ΔH relative to the lowest isomer listed (kJ/mol) |
| --- | --- |
| C#CC[C@@H]1C=CCC[C@H]1COC | 0 |
| C#CC[C@@H]1C=CCC[C@@H]1COC | 3 |

**C9H16O3 (±2 kJ/mol)**

| isomer | ΔH relative to the lowest isomer listed (kJ/mol) |
| --- | --- |
| CC(=O)O/C=C/[C@@H](O)C(C)(C)C | 55 |
| COCCOC(=O)/C=C/C(C)C | 117 |
| COC(=O)C/C(O)=C/C(C)(C)C | 48 |
| CO/C=C/C(=O)OCC(C)(C)C | 79 |
| CC(C)(C)/C=C(\O)CCC(=O)O | 0 |
| COC(CC1CC1)(OC)[C@@H]1CO1 | 327 |
| COC(CC=O)(OC)C1CCC1 | 217 |
| C=CO[C@@H](/C=C/COC)COC | 312 |
| C=C(C)CC(OC)(OC)C(C)=O | 171 |
| C=CCC(CC(C)=O)(OC)OC | 174 |
| CC(C)(C)COC(=O)/C=C/CO | 64 |
| CC(=O)OC/C(O)=C/C(C)(C)C | 36 |

**C10H16N2O4 (±1.1 kJ/mol)**

| isomer | ΔH relative to the lowest isomer listed (kJ/mol) |
| --- | --- |
| N[C@@H]1C[C@@H]2C[C@@H](C=O)OC[C@@H]([N+](=O)[O-])C[C@@H]21 | 8 |
| N[C@@H]1C[C@@H]2C[C@@H](C=O)OC[C@H]([N+](=O)[O-])C[C@@H]21 | 4 |
| N[C@@H]1C[C@@H]2C[C@H](C=O)OC[C@@H]([N+](=O)[O-])C[C@@H]21 | 12 |
| N[C@@H]1C[C@@H]2C[C@@H](C=O)OC[C@H]([N+](=O)[O-])C[C@H]21 | 0 |